Computed conformers (isolated molecules, atoms numbered as in the SMILES, hydrogens last, ±0.004 eV)

Nc1onc(C(=O)O/C=N\O)c1/C=N\O:

conformer,shape,ΔE (eV)
1,H16-N1-C2-O3 -18°; N4-C5-C6-O7 -178°; C5-C6-O8-C9 -179°; C6-O8-C9-N10 180°; C9-N10-O11-H19 -180°; hydrogen bond N1-H···O15 1.96 Å,0.000
2,H16-N1-C2-O3 154°; N4-C5-C6-O7 -9°; C5-C6-O8-C9 180°; C6-O8-C9-N10 177°; C9-N10-O11-H19 -180°; hydrogen bond N1-H···O15 1.95 Å,0.009
3,H16-N1-C2-O3 -157°; N4-C5-C6-O7 -177°; C5-C6-O8-C9 180°; C6-O8-C9-N10 179°; C9-N10-O11-H19 0°; hydrogen bond N1-H···O15 1.96 Å,0.048

O=C(Cl)CC(F)F:

conformer,shape,ΔE (eV)
1,O1-C2-C4-C5 9°; C2-C4-C5-F6 -171°,0.000
2,O1-C2-C4-C5 -120°; C2-C4-C5-F6 176°,0.021
3,O1-C2-C4-C5 -94°; C2-C4-C5-F6 54°,0.113

CC(=O)O[C@H]1CC[C@H](CN)C1:

conformer,shape,ΔE (eV)
1,C1-C2-O4-C5 -179°; C2-O4-C5-C6 78°; C7-C8-C9-N10 65°; C8-C9-N10-H23 177°,0.000
2,C1-C2-O4-C5 179°; C2-O4-C5-C6 166°; C7-C8-C9-N10 177°; C8-C9-N10-H23 66°,0.002
3,C1-C2-O4-C5 180°; C2-O4-C5-C6 166°; C7-C8-C9-N10 65°; C8-C9-N10-H23 178°,0.005
4,C1-C2-O4-C5 -180°; C2-O4-C5-C6 76°; C7-C8-C9-N10 178°; C8-C9-N10-H23 -176°,0.005
5,C1-C2-O4-C5 -179°; C2-O4-C5-C6 165°; C7-C8-C9-N10 64°; C8-C9-N10-H23 -68°,0.007

CC(=O)O[C@H]1CC[C@@H](CN)C1:

conformer,shape,ΔE (eV)
1,C1-C2-O4-C5 179°; C2-O4-C5-C6 168°; C7-C8-C9-N10 -64°; C8-C9-N10-H23 66°,0.000
2,C1-C2-O4-C5 -180°; C2-O4-C5-C6 168°; C7-C8-C9-N10 -64°; C8-C9-N10-H23 -177°,0.000
3,C1-C2-O4-C5 -179°; C2-O4-C5-C6 168°; C7-C8-C9-N10 -64°; C8-C9-N10-H23 67°,0.001
4,C1-C2-O4-C5 180°; C2-O4-C5-C6 170°; C7-C8-C9-N10 -178°; C8-C9-N10-H23 177°,0.008
5,C1-C2-O4-C5 179°; C2-O4-C5-C6 82°; C7-C8-C9-N10 -177°; C8-C9-N10-H23 177°,0.014

O=S(=O)(Nc1cccc(F)c1)c1cccnn1:

conformer,shape,ΔE (eV)
1,O1-S2-N4-C5 -173°; S2-N4-C5-C6 116°; O1-S2-C12-C13 -112°,0.000
2,O1-S2-N4-C5 -55°; S2-N4-C5-C6 -117°; O1-S2-C12-C13 -20°,0.000

COc1ccc(-c2ccc(-c3ccco3)s2)cc1:

conformer,shape,ΔE (eV)
1,C1-O2-C3-C4 -179°; C5-C6-C7-C8 -25°; C9-C10-C11-C12 -174°,0.000
2,C1-O2-C3-C4 179°; C5-C6-C7-C8 149°; C9-C10-C11-C12 -179°,0.003
3,C1-O2-C3-C4 0°; C5-C6-C7-C8 -153°; C9-C10-C11-C12 5°,0.016
4,C1-O2-C3-C4 0°; C5-C6-C7-C8 -29°; C9-C10-C11-C12 -5°,0.021